Calculated conformers (isolated molecules, atoms numbered as in the SMILES, hydrogens last, machine-learned potential, ±0.1 kcal/mol):

C#Cc1ccccc1SC[C@@H]1C[C@@H]2CN[C@H](Cl)N[C@@H]2S[C@H](C#N)C1:

| conformer | shape | energy above the lowest (kcal/mol) |
| --- | --- | --- |
| 1 | C7-C8-S9-C10 75°; C8-S9-C10-C11 63°; S9-C10-C11-C12 -173°; C12 on C13 equatorial; Cl17 on C16 axial; S20 on C19 axial | 0.00 |
| 2 | C7-C8-S9-C10 119°; C8-S9-C10-C11 -51°; S9-C10-C11-C12 -64°; C12 on C13 equatorial; Cl17 on C16 axial; S20 on C19 axial | 0.74 |
| 3 | C7-C8-S9-C10 -120°; C8-S9-C10-C11 42°; S9-C10-C11-C12 -175°; C12 on C13 equatorial; Cl17 on C16 axial; S20 on C19 axial | 1.01 |
| 4 | C7-C8-S9-C10 62°; C8-S9-C10-C11 59°; S9-C10-C11-C12 -176°; C12 on C13 axial; Cl17 on C16 equatorial; S20 on C19 equatorial | 9.47 |
| 5 | C7-C8-S9-C10 119°; C8-S9-C10-C11 -80°; S9-C10-C11-C12 67°; C12 on C13 equatorial; Cl17 on C16 axial; S20 on C19 axial | 9.76 |

CS(=O)(=O)[C@@H]1C[C@@H]1S(=O)(=O)C1CCC1:

| conformer | shape | energy above the lowest (kcal/mol) |
| --- | --- | --- |
| 1 | C1-S2-C5-C6 149°; C6-C7-S8-O9 116°; C7-S8-C11-C12 69° | 0.00 |
| 2 | C1-S2-C5-C6 1°; C6-C7-S8-O9 -33°; C7-S8-C11-C12 -65° | 0.12 |
| 3 | C1-S2-C5-C6 125°; C6-C7-S8-O9 -162°; C7-S8-C11-C12 -173° | 2.80 |
| 4 | C1-S2-C5-C6 125°; C6-C7-S8-O9 -158°; C7-S8-C11-C12 -75° | 3.46 |

Cc1ccc([C@@H]2O[C@H]2CN)cc1:

| conformer | shape | energy above the lowest (kcal/mol) |
| --- | --- | --- |
| 1 | C4-C5-C6-O7 19°; O7-C8-C9-N10 43°; C8-C9-N10-H22 -61° | 0.00 |
| 2 | C4-C5-C6-O7 -159°; O7-C8-C9-N10 -76°; C8-C9-N10-H22 -178° | 0.43 |
| 3 | C4-C5-C6-O7 -162°; O7-C8-C9-N10 -71°; C8-C9-N10-H22 -62° | 0.43 |
| 4 | C4-C5-C6-O7 -161°; O7-C8-C9-N10 164°; C8-C9-N10-H22 -54° | 1.14 |
| 5 | C4-C5-C6-O7 -159°; O7-C8-C9-N10 165°; C8-C9-N10-H22 173° | 1.21 |